**Computed conformers (isolated molecules, atoms numbered as in the SMILES, hydrogens last, machine-learned potential, ±0.4 kJ/mol)**

**O=[N+]([O-])CCCS(=O)(=O)[C@H]1C[C@H](S)C[C@H]1O[C@H]1CO1**

conformer: shape | ΔE (kJ/mol)
1: O1-N2-C4-C5 3°; N2-C4-C5-C6 69°; C4-C5-C6-S7 87°; C5-C6-S7-O8 -51°; C6-S7-C10-C11 -170° | 0.00
2: O1-N2-C4-C5 -36°; N2-C4-C5-C6 -69°; C4-C5-C6-S7 173°; C5-C6-S7-O8 45°; C6-S7-C10-C11 -165° | 4.15
3: O1-N2-C4-C5 51°; N2-C4-C5-C6 177°; C4-C5-C6-S7 179°; C5-C6-S7-O8 175°; C6-S7-C10-C11 172° | 5.75
4: O1-N2-C4-C5 -74°; N2-C4-C5-C6 -169°; C4-C5-C6-S7 -63°; C5-C6-S7-O8 -49°; C6-S7-C10-C11 -178° | 6.48
5: O1-N2-C4-C5 -75°; N2-C4-C5-C6 -55°; C4-C5-C6-S7 -166°; C5-C6-S7-O8 76°; C6-S7-C10-C11 -179° | 8.87

**O=[N+]([O-])CCCS(=O)(=O)[C@H]1C[C@H](S)C[C@H]1O[C@@H]1CO1**

1: O1-N2-C4-C5 -20°; N2-C4-C5-C6 -61°; C4-C5-C6-S7 -76°; C5-C6-S7-O8 51°; C6-S7-C10-C11 170° | 0.00
2: O1-N2-C4-C5 158°; N2-C4-C5-C6 -60°; C4-C5-C6-S7 -76°; C5-C6-S7-O8 -79°; C6-S7-C10-C11 171° | 1.67
3: O1-N2-C4-C5 -140°; N2-C4-C5-C6 55°; C4-C5-C6-S7 64°; C5-C6-S7-O8 30°; C6-S7-C10-C11 -176° | 5.04
4: O1-N2-C4-C5 -108°; N2-C4-C5-C6 56°; C4-C5-C6-S7 167°; C5-C6-S7-O8 52°; C6-S7-C10-C11 -62° | 5.64
5: O1-N2-C4-C5 -128°; N2-C4-C5-C6 -170°; C4-C5-C6-S7 -62°; C5-C6-S7-O8 81°; C6-S7-C10-C11 -50° | 9.02

**O=[N+]([O-])CCCS(=O)(=O)[C@H]1C[C@H](S)C[C@@H]1O[C@H]1CO1**

1: O1-N2-C4-C5 -99°; N2-C4-C5-C6 -71°; C4-C5-C6-S7 -176°; C5-C6-S7-O8 167°; C6-S7-C10-C11 171° | 0.00
2: O1-N2-C4-C5 -93°; N2-C4-C5-C6 70°; C4-C5-C6-S7 179°; C5-C6-S7-O8 -152°; C6-S7-C10-C11 179° | 5.33
3: O1-N2-C4-C5 73°; N2-C4-C5-C6 58°; C4-C5-C6-S7 -180°; C5-C6-S7-O8 -74°; C6-S7-C10-C11 176° | 5.39
4: O1-N2-C4-C5 -73°; N2-C4-C5-C6 -62°; C4-C5-C6-S7 -82°; C5-C6-S7-O8 -74°; C6-S7-C10-C11 -180° | 6.92
5: O1-N2-C4-C5 39°; N2-C4-C5-C6 60°; C4-C5-C6-S7 171°; C5-C6-S7-O8 -66°; C6-S7-C10-C11 72° | 10.74

**O=[N+]([O-])CCOc1cccc(/N=C/c2ccncc2)c1**

1: O1-N2-C4-C5 45°; N2-C4-C5-O6 66°; C4-C5-O6-C7 -176°; C5-O6-C7-C8 178°; C10-C11-N12-C13 -44° | 0.00
2: O1-N2-C4-C5 -45°; N2-C4-C5-O6 -66°; C4-C5-O6-C7 175°; C5-O6-C7-C8 5°; C10-C11-N12-C13 -138° | 0.65
3: O1-N2-C4-C5 -66°; N2-C4-C5-O6 -83°; C4-C5-O6-C7 89°; C5-O6-C7-C8 -179°; C10-C11-N12-C13 139° | 2.66
4: O1-N2-C4-C5 5°; N2-C4-C5-O6 180°; C4-C5-O6-C7 180°; C5-O6-C7-C8 -178°; C10-C11-N12-C13 -45° | 4.64
5: O1-N2-C4-C5 -113°; N2-C4-C5-O6 178°; C4-C5-O6-C7 180°; C5-O6-C7-C8 -180°; C10-C11-N12-C13 -43° | 5.61